**Calculated reaction enthalpies from bond strengths (isolated molecules, 298.15 K, bond dissociation enthalpies in kJ/mol, from a machine-learned potential, ±2 kJ/mol)**

C=CC(N)NC=CCC#N + [H][H] -> N#CCC=CNCN + C=C; broken C-C in C=CC(N)NC=CCC#N 387, H-H in [H][H] 435; formed C-H in N#CCC=CNCN 381, C-H in C=C 462; ΔH 822 - 843 = -21 kJ/mol